Conformers (computed, gas phase, atoms numbered as in the SMILES, hydrogens last, from a machine-learned potential, ±0.4 kJ/mol)

CCc1cnccc1F:

conformer	shape	relative energy (kJ/mol)
1	C1-C2-C3-C4 -102°	0.0
2	C1-C2-C3-C4 0°	3.3

C[C@H]1C[C@H](NC(=O)n2cc3cnnnc3c2Br)C[C@@H](OC(F)F)S1:

conformer	shape	relative energy (kJ/mol)
1	C3-C4-N5-C6 78°; C4-N5-C6-O7 3°; N5-C6-N8-C9 -169°; C18-C19-O20-C21 -167°; C19-O20-C21-F22 69°; C1 on C2 axial; N5 on C4 equatorial; O20 on C19 axial	0.0
2	C3-C4-N5-C6 158°; C4-N5-C6-O7 -4°; N5-C6-N8-C9 167°; C18-C19-O20-C21 -168°; C19-O20-C21-F22 70°; C1 on C2 axial; N5 on C4 equatorial; O20 on C19 axial	1.9
3	C3-C4-N5-C6 75°; C4-N5-C6-O7 1°; N5-C6-N8-C9 -172°; C18-C19-O20-C21 -170°; C19-O20-C21-F22 -173°	11.2
4	C3-C4-N5-C6 -65°; C4-N5-C6-O7 2°; N5-C6-N8-C9 -176°; C18-C19-O20-C21 -66°; C19-O20-C21-F22 -39°; C1 on C2 axial; N5 on C4 equatorial; O20 on C19 axial	13.6
5	C3-C4-N5-C6 -59°; C4-N5-C6-O7 1°; N5-C6-N8-C9 175°; C18-C19-O20-C21 -140°; C19-O20-C21-F22 -52°	16.2

C[C@H]1C[C@@H](NC(=O)n2cc3cnnnc3c2Br)C[C@H](OC(F)F)S1:

conformer	shape	relative energy (kJ/mol)
1	C3-C4-N5-C6 -77°; C4-N5-C6-O7 -4°; N5-C6-N8-C9 171°; C18-C19-O20-C21 166°; C19-O20-C21-F22 -72°; C1 on C2 equatorial; N5 on C4 equatorial; O20 on C19 axial	0.0
2	C3-C4-N5-C6 -79°; C4-N5-C6-O7 -2°; N5-C6-N8-C9 174°; C18-C19-O20-C21 116°; C19-O20-C21-F22 -60°; C1 on C2 equatorial; N5 on C4 equatorial; O20 on C19 axial	3.5
3	C3-C4-N5-C6 -81°; C4-N5-C6-O7 1°; N5-C6-N8-C9 -169°; C18-C19-O20-C21 69°; C19-O20-C21-F22 -77°; C1 on C2 equatorial; N5 on C4 equatorial; O20 on C19 axial	7.9
4	C3-C4-N5-C6 -79°; C4-N5-C6-O7 2°; N5-C6-N8-C9 -43°; C18-C19-O20-C21 125°; C19-O20-C21-F22 57°; C1 on C2 equatorial; N5 on C4 equatorial; O20 on C19 axial	15.7
5	C3-C4-N5-C6 -80°; C4-N5-C6-O7 -1°; N5-C6-N8-C9 -171°; C18-C19-O20-C21 93°; C19-O20-C21-F22 -171°; C1 on C2 equatorial; N5 on C4 equatorial; O20 on C19 axial	16.3

C[C@H]1C[C@@H](NC(=O)n2cc3cnnnc3c2Br)C[C@@H](OC(F)F)S1:

conformer	shape	relative energy (kJ/mol)
1	C3-C4-N5-C6 -156°; C4-N5-C6-O7 5°; N5-C6-N8-C9 -166°; C18-C19-O20-C21 -118°; C19-O20-C21-F22 59°; C1 on C2 equatorial; N5 on C4 equatorial; O20 on C19 equatorial	0.0
2	C3-C4-N5-C6 -78°; C4-N5-C6-O7 1°; N5-C6-N8-C9 -163°; C18-C19-O20-C21 -163°; C19-O20-C21-F22 -175°; C1 on C2 equatorial; N5 on C4 equatorial; O20 on C19 equatorial	0.2
3	C3-C4-N5-C6 -154°; C4-N5-C6-O7 1°; N5-C6-N8-C9 179°; C18-C19-O20-C21 -163°; C19-O20-C21-F22 -173°; C1 on C2 equatorial; N5 on C4 equatorial; O20 on C19 equatorial	1.3
4	C3-C4-N5-C6 -79°; C4-N5-C6-O7 -2°; N5-C6-N8-C9 175°; C18-C19-O20-C21 -169°; C19-O20-C21-F22 144°; C1 on C2 equatorial; N5 on C4 equatorial; O20 on C19 equatorial	5.8
5	C3-C4-N5-C6 -156°; C4-N5-C6-O7 4°; N5-C6-N8-C9 -171°; C18-C19-O20-C21 -167°; C19-O20-C21-F22 -96°; C1 on C2 equatorial; N5 on C4 equatorial; O20 on C19 equatorial	6.2

CC(C)[C@H](COCN)Oc1snc([N+](=O)[O-])c1CCO[C@@H](C)N:

conformer	shape	relative energy (kJ/mol)
1	C1-C2-C4-C5 59°; C2-C4-C5-O6 168°; C4-C5-O6-C7 -178°; C5-O6-C7-N8 170°; O6-C7-N8-H36 60°; hydrogen bond N8-H···N23 2.26 Å	0.0
2	C1-C2-C4-C5 -159°; C2-C4-C5-O6 -55°; C4-C5-O6-C7 -178°; C5-O6-C7-N8 179°; O6-C7-N8-H36 -55°	13.1
3	C1-C2-C4-C5 -46°; C2-C4-C5-O6 -169°; C4-C5-O6-C7 -179°; C5-O6-C7-N8 -179°; O6-C7-N8-H36 -59°	16.7
4	C1-C2-C4-C5 62°; C2-C4-C5-O6 60°; C4-C5-O6-C7 102°; C5-O6-C7-N8 -63°; O6-C7-N8-H36 -87°	23.6
5	C1-C2-C4-C5 58°; C2-C4-C5-O6 161°; C4-C5-O6-C7 165°; C5-O6-C7-N8 -173°; O6-C7-N8-H36 63°	30.7

CO[C@H]1CCC[C@@H]1OS(=O)(=O)O:

conformer	shape	relative energy (kJ/mol)
1	C1-O2-C3-C4 69°; C6-C7-O8-S9 157°; C7-O8-S9-O10 -170°; O8-S9-O12-H24 -58°; hydrogen bond O12-H···O2 1.70 Å	0.0
2	C1-O2-C3-C4 81°; C6-C7-O8-S9 -168°; C7-O8-S9-O10 74°; O8-S9-O12-H24 74°; hydrogen bond O12-H···O2 1.72 Å	1.7
3	C1-O2-C3-C4 -49°; C6-C7-O8-S9 169°; C7-O8-S9-O10 -166°; O8-S9-O12-H24 -65°; hydrogen bond O12-H···O2 1.70 Å	2.0
4	C1-O2-C3-C4 74°; C6-C7-O8-S9 97°; C7-O8-S9-O10 -43°; O8-S9-O12-H24 69°	18.7
5	C1-O2-C3-C4 163°; C6-C7-O8-S9 153°; C7-O8-S9-O10 -70°; O8-S9-O12-H24 87°	19.3